# Proton affinities, calculated (gas phase, 298.15 K, ±0.02 eV)

## CC(Cl)CN

ion formed: atom; proton affinity (eV)
CC(Cl)C[NH3+]: N; 9.377

## CC(=O)OCC(=O)N(C)CS(C)(=O)=O

CC(=O)OCC(=[OH+])N(C)CS(C)(=O)=O: O; 9.204

## CCC1CCC(N(C)C)CC1

CCC1CCC([NH+](C)C)CC1: N; 10.185

## O=C(O)CNC(=O)c1cccc(F)c1

O=C(O)CNC(=[OH+])c1cccc(F)c1: O; 9.254

## C=CC(C#CC)OC=Cc1ccc(C)cc1

C=CC(C#CC)[OH+]C=Cc1ccc(C)cc1: O; 8.733

## CCNC(=O)OCC=O

CCNC(=[OH+])OCC=O: O; 9.104
CCNC(=O)[OH+]CC=O: O; 8.090

## c1nncc2c1CCCCC2

c1n[nH+]cc2c1CCCCC2: N; 9.908

## CN(C)CN=CCCl

C[NH+](C)CN=CCCl: N; 9.875
CN(C)C[NH+]=CCCl: N; 9.727